**Computed conformers (gas phase, atoms numbered as in the SMILES, hydrogens last, ±0.1 kcal/mol)**

ON(CC[C@@H]1CCc2ccccc21)c1ccccn1:

conformer	shape	ΔE (kcal/mol)
1	H20-O1-N2-C3 -135°; O1-N2-C3-C4 -72°; N2-C3-C4-C5 -55°; C3-C4-C5-C6 78°; O1-N2-C14-C15 -177°; hydrogen bond O1-H···N19 1.83 Å	0.00
2	H20-O1-N2-C3 142°; O1-N2-C3-C4 60°; N2-C3-C4-C5 53°; C3-C4-C5-C6 170°; O1-N2-C14-C15 171°; hydrogen bond O1-H···N19 1.83 Å	0.30
3	H20-O1-N2-C3 114°; O1-N2-C3-C4 -73°; N2-C3-C4-C5 -59°; C3-C4-C5-C6 -58°; O1-N2-C14-C15 16°	1.51
4	H20-O1-N2-C3 109°; O1-N2-C3-C4 62°; N2-C3-C4-C5 -180°; C3-C4-C5-C6 -64°; O1-N2-C14-C15 22°	1.81
5	H20-O1-N2-C3 -149°; O1-N2-C3-C4 83°; N2-C3-C4-C5 -61°; C3-C4-C5-C6 -61°; O1-N2-C14-C15 -171°; hydrogen bond O1-H···N19 1.85 Å	2.07

CC(=O)C[S@@](C)=O:

conformer	shape	ΔE (kcal/mol)
1	C1-C2-C4-S5 -83°; C2-C4-S5-C6 -59°	0.00
2	C1-C2-C4-S5 86°; C2-C4-S5-C6 -178°	1.59
3	C1-C2-C4-S5 88°; C2-C4-S5-C6 77°	1.69
4	C1-C2-C4-S5 157°; C2-C4-S5-C6 77°	2.27